**Computed geometry of CCC(=O)[C@H]1C[C@H](C(F)(F)F)C[C@H](P(C)C)O1, C11H18F3O2P (gas phase, Å, at the energy minimum)**

35
CCC(=O)[C@H]1C[C@H](C(F)(F)F)C[C@H](P(C)C)O1
C -3.8812 -0.0366 1.0832
C -2.3877 0.0959 1.3129
C -1.5994 -1.0432 0.7136
O -2.1225 -1.9407 0.0912
C -0.0874 -1.0399 0.9775
C 0.6637 -2.0786 0.1628
C 0.7328 -1.6604 -1.3020
C 1.5670 -2.6301 -2.1001
F 1.6023 -2.2966 -3.3969
F 2.8385 -2.6764 -1.6742
F 1.0848 -3.8759 -2.0263
C 1.2806 -0.2403 -1.4141
C 0.4570 0.6995 -0.5441
P 1.0670 2.4462 -0.6667
C 2.6097 2.3111 0.3185
C -0.0214 3.2230 0.5901
O 0.4509 0.2663 0.8157
H -4.1079 -0.0506 0.0195
H -4.4114 0.7971 1.5393
H -4.2604 -0.9636 1.5075
H -1.9983 1.0285 0.9007
H -2.1429 0.1372 2.3781
H 0.0325 -1.2596 2.0417
H 0.1690 -3.0421 0.2640
H 1.6744 -2.1597 0.5650
H -0.2677 -1.7047 -1.7371
H 2.3194 -0.2232 -1.0774
H 1.2533 0.1059 -2.4471
H -0.5759 0.7149 -0.9265
H 2.4443 1.7896 1.2599
H 3.3789 1.7958 -0.2542
H 2.9701 3.3192 0.5215
H -0.0065 2.6754 1.5314
H 0.3168 4.2444 0.7607
H -1.0424 3.2722 0.2120

Rotational constants (GHz): 0.479, 0.318, 0.217